Bond lengths and angles (computed, gas phase, atoms numbered as in the SMILES, hydrogens last)

CP(C)/N=C/C=C/c1cccs1

bond	length (Å)
C1-P2	1.830
P2-C3	1.830
P2-N4	1.744
N4=C5	1.280
C5-C6	1.451
C6=C7	1.346
C7-C8	1.445
C8:C9	1.375
C9:C10	1.417
C10:C11	1.366
C11:S12	1.711
S12:C8	1.725

angle	value (degrees)
C1-P2-C3	98.4
C1-P2-N4	97.4
C3-P2-N4	97.4
P2-N4-C5	116.2
N4-C5-C6	121.7
C5-C6-C7	121.2
C6-C7-C8	126.3
C7-C8-C9	126.4
C7-C8-S12	123.0
C9-C8-S12	110.6
C8-C9-C10	113.2
C9-C10-C11	112.2
C10-C11-S12	112.0
C11-S12-C8	92.1

CP(C)/N=C\C=C\c1cccs1

bond	length (Å)
C1-P2	1.837
P2-C3	1.826
P2-N4	1.730
N4=C5	1.280
C5-C6	1.455
C6=C7	1.346
C7-C8	1.444
C8:C9	1.375
C9:C10	1.417
C10:C11	1.367
C11:S12	1.711
S12:C8	1.725

angle	value (degrees)
C1-P2-C3	98.6
C1-P2-N4	99.8
C3-P2-N4	97.4
P2-N4-C5	121.6
N4-C5-C6	128.0
C5-C6-C7	121.1
C6-C7-C8	126.2
C7-C8-C9	126.5
C7-C8-S12	122.9
C9-C8-S12	110.6
C8-C9-C10	113.1
C9-C10-C11	112.2
C10-C11-S12	112.0
C11-S12-C8	92.1